Calculated isomers (isolated molecules, 298.15 K)

C12H13N3O2 (±0.7 kcal/mol)

| isomer | relative enthalpy (kcal/mol) |
| --- | --- |
| CC(=O)c1cnccc1Cc1cc(CO)[nH]n1 | 27.0 |
| O=C(Nc1ccc[nH]1)Nc1ccccc1CO | 0.0 |

C7H13BrO (±0.19 kcal/mol)

| isomer | relative enthalpy (kcal/mol) |
| --- | --- |
| CC(C)(C)CO/C=C\Br | 0.2 |
| CC(C)(C)CO/C=C/Br | 0.0 |